## Calculated enthalpies of isomers (gas phase, 298.15 K)

### C12H18BrClO3S (±0.8 kcal/mol)

| isomer | relative enthalpy (kcal/mol) |
| --- | --- |
| O=C[C@H]1C[C@@H]2CC[C@H](CO)[C@H](Cl)[C@]2(OCS)[C@@H]1Br | 0.0 |
| C/C=C/[C@]1(COC=O)C[C@@](Br)(CCl)S[C@H]1OCC | 1.5 |

### C8H8O4 (±0.2 kcal/mol)

| isomer | relative enthalpy (kcal/mol) |
| --- | --- |
| C=C/C=C(/C=O)C(=O)C(=O)OC | 0.0 |
| C=C/C=C(\C=O)C(=O)C(=O)OC | 1.2 |

### C13H15BrF4N2O (±0.3 kcal/mol)

| isomer | relative enthalpy (kcal/mol) |
| --- | --- |
| CO[C@H]1c2cnn(C)c2[C@]2(Br)C[C@H](CF)[C@@H](C(F)(F)F)[C@H]12 | 0.0 |
| CO[C@H]1c2cnn(C)c2[C@]2(Br)C[C@@H](CF)[C@H](C(F)(F)F)[C@H]12 | 2.6 |
| CO[C@H]1c2cnn(C)c2[C@]2(Br)C[C@@H](CF)[C@H](C(F)(F)F)[C@@H]12 | 11.7 |
| CO[C@H]1c2cnn(C)c2[C@]2(Br)C[C@@H](CF)[C@@H](C(F)(F)F)[C@@H]12 | 23.0 |

### C6H9NO4 (±0.5 kcal/mol)

| isomer | relative enthalpy (kcal/mol) |
| --- | --- |
| O=C(O)[C@H]1CCN(C(=O)O)C1 | 0.0 |
| CC(=O)[C@H](N)C(=O)OCC=O | 38.7 |
| NC(=O)CC(=O)[C@H](O)[C@H]1CO1 | 50.2 |
| CC(=O)CC[C@H](N=O)C(=O)O | 72.7 |
| COC(=O)C[C@H](N=O)C(C)=O | 80.4 |

### C13H15N5O3 (±0.3 kcal/mol)

| isomer | relative enthalpy (kcal/mol) |
| --- | --- |
| O=C[C@H]1CCC[C@@]1(CNc1cnc2[nH]nnc2c1)C(=O)O | 0.0 |
| O=C[C@H]1CCC[C@]1(CNc1cnc2[nH]nnc2c1)C(=O)O | 0.6 |

### C13H13ClO2S (±0.3 kcal/mol)

| isomer | relative enthalpy (kcal/mol) |
| --- | --- |
| C=C[C@H](S/C=C\CC(=O)O)c1ccc(Cl)cc1 | 0.0 |
| C=C[C@H](S/C=C/CC(=O)O)c1ccc(Cl)cc1 | 1.0 |